Bond lengths and angles of C1COC[C@H](CS[C@H]2CCCNC2)C1, computed (isolated molecules, atoms numbered as in the SMILES, hydrogens last):

bond: length (Å)
- C1-C2: 1.518
- C2-O3: 1.418
- O3-C4: 1.413
- C4-C5: 1.525
- C5-C6: 1.522
- C6-S7: 1.810
- S7-C8: 1.820
- C8-C9: 1.530
- C9-C10: 1.526
- C10-C11: 1.526
- C11-N12: 1.461
- N12-C13: 1.454
- C5-C14: 1.524
- C14-C1: 1.525
- C13-C8: 1.531
- C1-H15: 1.091
- C1-H16: 1.092
- C2-H17: 1.099
- C2-H18: 1.088
- C4-H19: 1.100
- C4-H20: 1.089
- C5-H21: 1.094
- C6-H22: 1.093
- C6-H23: 1.091
- C8-H24: 1.092
- C9-H25: 1.094
- C9-H26: 1.091
- C10-H27: 1.092
- C10-H28: 1.092
- C11-H29: 1.094
- C11-H30: 1.090
- N12-H31: 1.014
- C13-H32: 1.095
- C13-H33: 1.090
- C14-H34: 1.090
- C14-H35: 1.096

angle: value (degrees)
- C2-C1-C14: 110.1
- C1-C2-O3: 111.4
- C2-O3-C4: 111.3
- O3-C4-C5: 112.1
- C4-C5-C6: 109.3
- C4-C5-C14: 109.1
- C6-C5-C14: 113.2
- C5-C6-S7: 115.9
- C6-S7-C8: 101.7
- S7-C8-C9: 108.1
- S7-C8-C13: 112.6
- C9-C8-C13: 109.6
- C8-C9-C10: 112.0
- C9-C10-C11: 110.4